Computed conformers of CCOC[C@@H]1CNC[C@@H]1[C@](N)(c1ccc[nH]1)[C@@H](C=O)OC(F)(F)F (gas phase, atoms numbered as in the SMILES, hydrogens last, ±0.004 eV)

conformer  shape                                                                                                                                                            energy above the lowest (eV)
1          C1-C2-O3-C4 -179°; C2-O3-C4-C5 -180°; O3-C4-C5-C6 61°; C8-C9-C10-N11 -52°; C9-C10-N11-H39 -46°; hydrogen bond N11-H···O3 1.92 Å                                  0.000
2          C1-C2-O3-C4 72°; C2-O3-C4-C5 167°; O3-C4-C5-C6 55°; C8-C9-C10-N11 -61°; C9-C10-N11-H39 -50°; hydrogen bond N11-H···O3 1.92 Å                                     0.028
3          C1-C2-O3-C4 -71°; C2-O3-C4-C5 -168°; O3-C4-C5-C6 -166°; C8-C9-C10-N11 -67°; C9-C10-N11-H39 170°; hydrogen bond N11-H···N7 2.17 Å                                 0.100
4          C1-C2-O3-C4 172°; C2-O3-C4-C5 76°; O3-C4-C5-C6 -151°; C8-C9-C10-N11 -59°; C9-C10-N11-H39 66°; hydrogen bond N16-H···O3 1.99 Å                                    0.163
5          C1-C2-O3-C4 82°; C2-O3-C4-C5 -170°; O3-C4-C5-C6 66°; C8-C9-C10-N11 -37°; C9-C10-N11-H39 -53°; hydrogen bond N11-H···O3 2.00 Å; hydrogen bond N11-H···O19 2.21 Å  0.247